## Electron affinities of radicals (calculated, gas phase, 298.15 K, from a machine-learned potential, ±2 kJ/mol)

radical: anion; electron affinity (kJ/mol)
[O]C(=O)COC(=O)CC(=O)O: O=C([O-])COC(=O)CC(=O)O; 455
O=C(O)[CH]OC(=O)CC(=O)O: O=C(O)[CH-]OC(=O)CC(=O)O; 267
O=C(O)[CH]C(=O)OCC(=O)O: O=C(O)[CH-]C(=O)OCC(=O)O; 315
[O]C(=O)CC(=O)OCC(=O)O: O=C([O-])CC(=O)OCC(=O)O; 453
C=NC(=O)[CH]c1ccc(C#N)cc1: C=NC(=O)[CH-]c1ccc(C#N)cc1; 277